Electron affinities of radicals, calculated (gas phase, 298.15 K, from a machine-learned potential, ±0.5 kcal/mol):

radical	anion	electron affinity (kcal/mol)
CCCOC(=O)[C](N)F	CCCOC(=O)[C-](N)F	27.2
C=N[CH]C(N)=O	C=N[CH-]C(N)=O	39.6
[CH2]C(=O)N(C)CC1CO1	[CH2-]C(=O)N(C)CC1CO1	39.9
CC(C)CCCC[O]	CC(C)CCCC[O-]	43.7
CC#CC(=O)C(=O)[CH]C	CC#CC(=O)C(=O)[CH-]C	49.3
CP(C)CPC[O]	CP(C)CPC[O-]	49.7
N#CCC(Cl)CC[S]	N#CCC(Cl)CC[S-]	61.6
O=C[CH]C#CC[N+](=O)[O-]	O=C[CH-]C#CC[N+](=O)[O-]	62.5
C=NCC([NH])=O	C=NCC([NH-])=O	65.7